Computed vibrations (gas phase, harmonic)

O=CC[C@H](C=O)CCC(=O)O, C7H10O4:

Vibrational wavenumbers, cm⁻¹: 48, 71, 106, 123, 143, 155, 182, 217, 247, 308, 347, 431, 486, 527, 605, 644, 663, 711, 736, 798, 832, 885, 940, 959, 985, 1029, 1055, 1113, 1157, 1176, 1215, 1239, 1261, 1316, 1339, 1363, 1389, 1402, 1415, 1426, 1441, 1450, 1462, 1478, 1771, 1780, 1800, 2925, 2962, 2997, 3017, 3061, 3066, 3106, 3110, 3117, 3775
Zero-point energy: 439 kJ/mol
Entropy at 298.15 K (vibrations below 60 cm^-1 counted as 60): 441.3 J/(mol K)
Rotational constants (GHz): 1.583, 0.892, 0.780

O=CC[C@H](C=O)CCF, C6H9FO2:

Vibrational wavenumbers, cm⁻¹: 31, 68, 96, 148, 168, 187, 233, 280, 353, 390, 562, 602, 708, 734, 799, 842, 911, 947, 981, 1026, 1050, 1090, 1146, 1164, 1222, 1246, 1276, 1306, 1334, 1391, 1402, 1414, 1423, 1437, 1461, 1486, 1531, 1773, 1783, 2936, 2938, 3014, 3043, 3050, 3066, 3074, 3108, 3120
Zero-point energy: 379 kJ/mol
Entropy at 298.15 K (vibrations below 60 cm^-1 counted as 60): 409.8 J/(mol K)
Rotational constants (GHz): 2.018, 1.234, 0.909